## Conformers, computed (isolated molecules, atoms numbered as in the SMILES, hydrogens last, ±0.1 kcal/mol)

### CN[C@]1(N)OCC[C@@H](NC(=O)Nc2nc(N)n[nH]2)[C@@H]1C(=O)O

conformer: shape, relative energy (kcal/mol)
- 1: C1-N2-C3-N4 75°; N2-C3-N4-H27 -160°; C7-C8-N9-C10 65°; C8-N9-C10-O11 -12°; N9-C10-N12-C13 178°; N2 on C3 axial; N4 on C3 equatorial; N9 on C8 equatorial; C20 on C19 equatorial; hydrogen bond N9-H···O21 2.27 Å; hydrogen bond N18-H···O11 2.11 Å; hydrogen bond O22-H···N4 1.83 Å, 0.00
- 2: C1-N2-C3-N4 62°; N2-C3-N4-H27 -87°; C7-C8-N9-C10 -78°; C8-N9-C10-O11 -13°; N9-C10-N12-C13 178°; hydrogen bond N2-H···O21 2.12 Å; hydrogen bond N9-H···N4 2.25 Å; hydrogen bond N18-H···O11 2.12 Å, 7.45
- 3: C1-N2-C3-N4 -46°; N2-C3-N4-H27 -70°; C7-C8-N9-C10 66°; C8-N9-C10-O11 -9°; N9-C10-N12-C13 179°; N2 on C3 axial; N4 on C3 equatorial; N9 on C8 equatorial; C20 on C19 equatorial; hydrogen bond N18-H···O11 2.12 Å, 7.82
- 4: C1-N2-C3-N4 -37°; N2-C3-N4-H27 176°; C7-C8-N9-C10 -86°; C8-N9-C10-O11 -8°; N9-C10-N12-C13 179°; N2 on C3 axial; N4 on C3 equatorial; N9 on C8 equatorial; C20 on C19 equatorial; hydrogen bond N18-H···O11 2.13 Å, 7.87

### CC(=O)NCNC(=O)c1cccc(NC(C)=O)c1

- 1: C1-C2-N4-C5 174°; C2-N4-C5-N6 -69°; N4-C5-N6-C7 -70°; C5-N6-C7-O8 -7°; N6-C7-C9-C10 14°, 0.00
- 2: C1-C2-N4-C5 174°; C2-N4-C5-N6 -66°; N4-C5-N6-C7 -72°; C5-N6-C7-O8 -11°; N6-C7-C9-C10 -20°, 0.27
- 3: C1-C2-N4-C5 174°; C2-N4-C5-N6 -61°; N4-C5-N6-C7 -69°; C5-N6-C7-O8 -16°; N6-C7-C9-C10 151°, 0.96
- 4: C1-C2-N4-C5 -171°; C2-N4-C5-N6 69°; N4-C5-N6-C7 67°; C5-N6-C7-O8 8°; N6-C7-C9-C10 -24°, 1.32

### C=C(CC[C@H]1[C@H]2[C@H](OC)CCS[C@H]2N[C@H](Cl)[C@@H]1[Si](C)(C)C)C(C)=O

- 1: C1-C2-C3-C4 5°; C2-C3-C4-C5 174°; C3-C4-C5-C6 52°; C6-C7-O8-C9 150°; C15-C17-Si18-C19 -89°; C4 on C5 equatorial; C7 on C6 axial; S12 on C13 equatorial; Cl16 on C15 axial; Si18 on C17 equatorial; C5 on C6 equatorial; O8 on C7 equatorial; N14 on C13 axial, 0.00
- 2: C1-C2-C3-C4 -86°; C2-C3-C4-C5 -65°; C3-C4-C5-C6 84°; C6-C7-O8-C9 155°; C15-C17-Si18-C19 146°; C4 on C5 equatorial; C7 on C6 axial; S12 on C13 equatorial; Cl16 on C15 axial; Si18 on C17 equatorial; C5 on C6 equatorial; O8 on C7 equatorial; N14 on C13 axial, 2.78
- 3: C1-C2-C3-C4 -108°; C2-C3-C4-C5 -173°; C3-C4-C5-C6 140°; C6-C7-O8-C9 155°; C15-C17-Si18-C19 -80°; C4 on C5 equatorial; C7 on C6 axial; S12 on C13 equatorial; Cl16 on C15 axial; Si18 on C17 equatorial; C5 on C6 equatorial; O8 on C7 equatorial; N14 on C13 axial, 2.99
- 4: C1-C2-C3-C4 -18°; C2-C3-C4-C5 -84°; C3-C4-C5-C6 79°; C6-C7-O8-C9 153°; C15-C17-Si18-C19 146°; C4 on C5 equatorial; C7 on C6 axial; S12 on C13 equatorial; Cl16 on C15 axial; Si18 on C17 equatorial; C5 on C6 equatorial; O8 on C7 equatorial; N14 on C13 axial, 3.96
- 5: C1-C2-C3-C4 -10°; C2-C3-C4-C5 -67°; C3-C4-C5-C6 142°; C6-C7-O8-C9 154°; C15-C17-Si18-C19 155°; C4 on C5 equatorial; C7 on C6 axial; S12 on C13 equatorial; Cl16 on C15 axial; Si18 on C17 equatorial; C5 on C6 equatorial; O8 on C7 equatorial; N14 on C13 axial, 5.34

### C=C(CC[C@H]1[C@H]2[C@H](OC)CCS[C@H]2N[C@@H](Cl)[C@@H]1[Si](C)(C)C)C(C)=O

- 1: C1-C2-C3-C4 -115°; C2-C3-C4-C5 58°; C3-C4-C5-C6 49°; C6-C7-O8-C9 153°; C15-C17-Si18-C19 151°; C4 on C5 equatorial; C7 on C6 axial; S12 on C13 equatorial; Cl16 on C15 equatorial; Si18 on C17 equatorial; C5 on C6 equatorial; O8 on C7 equatorial; N14 on C13 axial, 0.00
- 2: C1-C2-C3-C4 -106°; C2-C3-C4-C5 164°; C3-C4-C5-C6 52°; C6-C7-O8-C9 150°; C15-C17-Si18-C19 27°; C4 on C5 equatorial; C7 on C6 axial; S12 on C13 equatorial; Cl16 on C15 equatorial; Si18 on C17 equatorial; C5 on C6 equatorial; O8 on C7 equatorial; N14 on C13 axial, 0.75
- 3: C1-C2-C3-C4 -116°; C2-C3-C4-C5 57°; C3-C4-C5-C6 49°; C6-C7-O8-C9 153°; C15-C17-Si18-C19 151°; C4 on C5 equatorial; C7 on C6 axial; S12 on C13 equatorial; Cl16 on C15 equatorial; Si18 on C17 equatorial; C5 on C6 equatorial; O8 on C7 equatorial; N14 on C13 axial, 2.59
- 4: C1-C2-C3-C4 -88°; C2-C3-C4-C5 -64°; C3-C4-C5-C6 84°; C6-C7-O8-C9 156°; C15-C17-Si18-C19 145°; C4 on C5 equatorial; C7 on C6 axial; S12 on C13 equatorial; Cl16 on C15 equatorial; Si18 on C17 equatorial; C5 on C6 equatorial; O8 on C7 equatorial; N14 on C13 axial, 3.28